## Bond dissociation enthalpies of CC(C)(S)CC(N)=O (computed, gas phase, 298.15 K, ±0.5 kcal/mol)

bond	radicals formed	bond dissociation enthalpy (kcal/mol)
C-S	C[C](C)CC(N)=O + [SH]	73.0
C-C	C[C](C)S + [CH2]C(N)=O	79.9
C-C	[CH3] + C[C](S)CC(N)=O	82.7
C-C	[CH2]C(C)(C)S + N[C]=O	86.2
S-H	CC(C)([S])CC(N)=O + [H]	87.7
C-H	CC(C)(S)[CH]C(N)=O + [H]	93.8
C-N	CC(C)(S)C[C]=O + [NH2]	98.8
C-H	[CH2]C(C)(S)CC(N)=O + [H]	100.8
N-H	CC(C)(S)CC([NH])=O + [H]	111.7